**Computed bond lengths and angles (isolated molecules, atoms numbered as in the SMILES, hydrogens last)**

CS(=O)(=O)c1cc(-c2ccccc2)cc(S)n1:

{"bond": "C1-S2", "length_angstrom": 1.762}
{"bond": "S2=O3", "length_angstrom": 1.430}
{"bond": "S2=O4", "length_angstrom": 1.434}
{"bond": "S2-C5", "length_angstrom": 1.785}
{"bond": "C5:C6", "length_angstrom": 1.379}
{"bond": "C6:C7", "length_angstrom": 1.402}
{"bond": "C7-C8", "length_angstrom": 1.476}
{"bond": "C8:C9", "length_angstrom": 1.397}
{"bond": "C9:C10", "length_angstrom": 1.389}
{"bond": "C10:C11", "length_angstrom": 1.391}
{"bond": "C11:C12", "length_angstrom": 1.391}
{"bond": "C12:C13", "length_angstrom": 1.389}
{"bond": "C7:C14", "length_angstrom": 1.389}
{"bond": "C14:C15", "length_angstrom": 1.399}
{"bond": "C15-S16", "length_angstrom": 1.759}
{"bond": "C15:N17", "length_angstrom": 1.329}
{"bond": "N17:C5", "length_angstrom": 1.334}
{"bond": "C13:C8", "length_angstrom": 1.397}

{"angle": "C1-S2-O3", "value_degrees": 108.3}
{"angle": "C1-S2-O4", "value_degrees": 108.9}
{"angle": "C1-S2-C5", "value_degrees": 102.9}
{"angle": "O3-S2-O4", "value_degrees": 120.2}
{"angle": "O3-S2-C5", "value_degrees": 108.2}
{"angle": "O4-S2-C5", "value_degrees": 106.9}
{"angle": "S2-C5-C6", "value_degrees": 119.1}
{"angle": "S2-C5-N17", "value_degrees": 115.1}
{"angle": "C6-C5-N17", "value_degrees": 125.8}
{"angle": "C5-C6-C7", "value_degrees": 117.7}
{"angle": "C6-C7-C8", "value_degrees": 121.2}
{"angle": "C6-C7-C14", "value_degrees": 117.5}
{"angle": "C8-C7-C14", "value_degrees": 121.3}
{"angle": "C7-C8-C9", "value_degrees": 120.4}

CCOc1nc2c([nH]1)[C@@]1(C#N)CC[C@@H](O)C[C@H]1CCS2:

{"bond": "C1-C2", "length_angstrom": 1.506}
{"bond": "C2-O3", "length_angstrom": 1.438}
{"bond": "O3-C4", "length_angstrom": 1.332}
{"bond": "C4:N5", "length_angstrom": 1.304}
{"bond": "N5:C6", "length_angstrom": 1.388}
{"bond": "C6:C7", "length_angstrom": 1.369}
{"bond": "C7:N8", "length_angstrom": 1.394}
{"bond": "C7-C9", "length_angstrom": 1.509}
{"bond": "C9-C10", "length_angstrom": 1.478}
{"bond": "C10#N11", "length_angstrom": 1.157}
{"bond": "C9-C12", "length_angstrom": 1.547}
{"bond": "C12-C13", "length_angstrom": 1.524}
{"bond": "C13-C14", "length_angstrom": 1.524}
{"bond": "C14-O15", "length_angstrom": 1.428}
{"bond": "C14-C16", "length_angstrom": 1.524}
{"bond": "C16-C17", "length_angstrom": 1.539}
{"bond": "C17-C18", "length_angstrom": 1.533}
{"bond": "C18-C19", "length_angstrom": 1.521}
{"bond": "C19-S20", "length_angstrom": 1.805}
{"bond": "N8:C4", "length_angstrom": 1.351}
{"bond": "C17-C9", "length_angstrom": 1.558}
{"bond": "S20-C6", "length_angstrom": 1.742}

{"angle": "C1-C2-O3", "value_degrees": 107.0}
{"angle": "C2-O3-C4", "value_degrees": 114.2}
{"angle": "O3-C4-N5", "value_degrees": 127.8}
{"angle": "O3-C4-N8", "value_degrees": 118.9}
{"angle": "N5-C4-N8", "value_degrees": 113.3}
{"angle": "C4-N5-C6", "value_degrees": 104.3}
{"angle": "N5-C6-C7", "value_degrees": 111.2}
{"angle": "N5-C6-S20", "value_degrees": 119.4}
{"angle": "C7-C6-S20", "value_degrees": 129.4}
{"angle": "C6-C7-N8", "value_degrees": 104.4}
{"angle": "C6-C7-C9", "value_degrees": 133.9}
{"angle": "N8-C7-C9", "value_degrees": 120.9}
{"angle": "C7-N8-C4", "value_degrees": 106.8}
{"angle": "C7-C9-C10", "value_degrees": 105.6}

O/N=C\C1(Nc2ccccc2)CC1:

{"bond": "O1-N2", "length_angstrom": 1.405}
{"bond": "N2=C3", "length_angstrom": 1.277}
{"bond": "C3-C4", "length_angstrom": 1.492}
{"bond": "C4-N5", "length_angstrom": 1.431}
{"bond": "N5-C6", "length_angstrom": 1.401}
{"bond": "C6:C7", "length_angstrom": 1.397}
{"bond": "C7:C8", "length_angstrom": 1.392}
{"bond": "C8:C9", "length_angstrom": 1.388}
{"bond": "C9:C10", "length_angstrom": 1.393}
{"bond": "C10:C11", "length_angstrom": 1.386}
{"bond": "C4-C12", "length_angstrom": 1.507}
{"bond": "C12-C13", "length_angstrom": 1.499}
{"bond": "C13-C4", "length_angstrom": 1.502}
{"bond": "C11:C6", "length_angstrom": 1.399}

{"angle": "O1-N2-C3", "value_degrees": 111.3}
{"angle": "N2-C3-C4", "value_degrees": 126.3}
{"angle": "C3-C4-N5", "value_degrees": 117.8}
{"angle": "C3-C4-C12", "value_degrees": 117.0}
{"angle": "C3-C4-C13", "value_degrees": 117.6}
{"angle": "N5-C4-C12", "value_degrees": 115.4}
{"angle": "N5-C4-C13", "value_degrees": 116.5}
{"angle": "C12-C4-C13", "value_degrees": 59.8}
{"angle": "C4-N5-C6", "value_degrees": 119.1}
{"angle": "N5-C6-C7", "value_degrees": 122.5}
{"angle": "N5-C6-C11", "value_degrees": 118.7}
{"angle": "C7-C6-C11", "value_degrees": 118.7}
{"angle": "C6-C7-C8", "value_degrees": 120.1}
{"angle": "C7-C8-C9", "value_degrees": 121.0}

C#C[C@@]1(P(C)C)C[C@@H]2CCC[C@H]2CCN1:

{"bond": "C1#C2", "length_angstrom": 1.208}
{"bond": "C2-C3", "length_angstrom": 1.458}
{"bond": "C3-P4", "length_angstrom": 1.891}
{"bond": "P4-C5", "length_angstrom": 1.830}
{"bond": "P4-C6", "length_angstrom": 1.837}
{"bond": "C3-C7", "length_angstrom": 1.540}
{"bond": "C7-C8", "length_angstrom": 1.519}
{"bond": "C8-C9", "length_angstrom": 1.534}
{"bond": "C9-C10", "length_angstrom": 1.545}
{"bond": "C10-C11", "length_angstrom": 1.538}
{"bond": "C11-C12", "length_angstrom": 1.530}
{"bond": "C12-C13", "length_angstrom": 1.521}
{"bond": "C13-C14", "length_angstrom": 1.536}
{"bond": "C14-N15", "length_angstrom": 1.461}
{"bond": "N15-C3", "length_angstrom": 1.468}
{"bond": "C12-C8", "length_angstrom": 1.533}

{"angle": "C1-C2-C3", "value_degrees": 177.0}
{"angle": "C2-C3-P4", "value_degrees": 110.6}
{"angle": "C2-C3-C7", "value_degrees": 111.3}
{"angle": "C2-C3-N15", "value_degrees": 111.0}
{"angle": "P4-C3-C7", "value_degrees": 107.7}
{"angle": "P4-C3-N15", "value_degrees": 102.8}
{"angle": "C7-C3-N15", "value_degrees": 113.0}
{"angle": "C3-P4-C5", "value_degrees": 100.3}
{"angle": "C3-P4-C6", "value_degrees": 102.1}
{"angle": "C5-P4-C6", "value_degrees": 99.1}
{"angle": "C3-C7-C8", "value_degrees": 115.9}
{"angle": "C7-C8-C9", "value_degrees": 112.3}
{"angle": "C7-C8-C12", "value_degrees": 116.8}
{"angle": "C9-C8-C12", "value_degrees": 103.6}

CC[C@@H]1CC[C@@H](c2ccc([N+](=O)[O-])cc2)C1:

{"bond": "C1-C2", "length_angstrom": 1.523}
{"bond": "C2-C3", "length_angstrom": 1.520}
{"bond": "C3-C4", "length_angstrom": 1.528}
{"bond": "C4-C5", "length_angstrom": 1.523}
{"bond": "C5-C6", "length_angstrom": 1.542}
{"bond": "C6-C7", "length_angstrom": 1.503}
{"bond": "C7:C8", "length_angstrom": 1.399}
{"bond": "C8:C9", "length_angstrom": 1.386}
{"bond": "C9:C10", "length_angstrom": 1.388}
{"bond": "C10-N11", "length_angstrom": 1.466}
{"bond": "N11=O12", "length_angstrom": 1.223}
{"bond": "N11-O13", "length_angstrom": 1.223}
{"bond": "C10:C14", "length_angstrom": 1.384}
{"bond": "C14:C15", "length_angstrom": 1.390}
{"bond": "C6-C16", "length_angstrom": 1.555}
{"bond": "C16-C3", "length_angstrom": 1.541}
{"bond": "C15:C7", "length_angstrom": 1.394}

{"angle": "C1-C2-C3", "value_degrees": 112.9}
{"angle": "C2-C3-C4", "value_degrees": 114.6}
{"angle": "C2-C3-C16", "value_degrees": 114.0}
{"angle": "C4-C3-C16", "value_degrees": 103.6}
{"angle": "C3-C4-C5", "value_degrees": 102.9}
{"angle": "C4-C5-C6", "value_degrees": 103.5}
{"angle": "C5-C6-C7", "value_degrees": 113.5}
{"angle": "C5-C6-C16", "value_degrees": 104.6}
{"angle": "C7-C6-C16", "value_degrees": 114.6}
{"angle": "C6-C7-C8", "value_degrees": 120.6}
{"angle": "C6-C7-C15", "value_degrees": 120.9}
{"angle": "C8-C7-C15", "value_degrees": 118.5}
{"angle": "C7-C8-C9", "value_degrees": 121.2}
{"angle": "C8-C9-C10", "value_degrees": 118.5}

COC(=O)C/C=N\CC(N)=O:

{"bond": "C1-O2", "length_angstrom": 1.434}
{"bond": "O2-C3", "length_angstrom": 1.339}
{"bond": "C3=O4", "length_angstrom": 1.203}
{"bond": "C3-C5", "length_angstrom": 1.508}
{"bond": "C5-C6", "length_angstrom": 1.502}
{"bond": "C6=N7", "length_angstrom": 1.271}
{"bond": "N7-C8", "length_angstrom": 1.453}
{"bond": "C8-C9", "length_angstrom": 1.520}
{"bond": "C9-N10", "length_angstrom": 1.348}
{"bond": "C9=O11", "length_angstrom": 1.217}

{"angle": "C1-O2-C3", "value_degrees": 114.5}
{"angle": "O2-C3-O4", "value_degrees": 123.9}
{"angle": "O2-C3-C5", "value_degrees": 110.5}
{"angle": "O4-C3-C5", "value_degrees": 125.5}
{"angle": "C3-C5-C6", "value_degrees": 112.9}
{"angle": "C5-C6-N7", "value_degrees": 125.5}
{"angle": "C6-N7-C8", "value_degrees": 118.1}
{"angle": "N7-C8-C9", "value_degrees": 113.0}
{"angle": "C8-C9-N10", "value_degrees": 115.0}
{"angle": "C8-C9-O11", "value_degrees": 120.4}
{"angle": "N10-C9-O11", "value_degrees": 124.6}